# Geometry of CC#C[C@H](CO)c1ccccc1, C11H12O (calculated, isolated molecules, Å, at the energy minimum)

Rotational constants (GHz): 1.308, 0.615, 0.467

24
CC#C[C@H](CO)c1ccccc1
H -0.27 -0.50 3.01
C -1.21 -1.88 -2.27
O -0.68 -2.18 1.98
C 0.98 -0.89 -2.34
H -0.51 -2.56 1.11
H -2.37 -1.46 -0.51
H 1.00 -0.96 1.87
C -0.67 0.06 0.96
H -1.98 -2.49 -2.72
H -1.74 0.11 1.14
H 0.17 -2.13 -3.90
H 1.52 0.32 -0.65
C -0.08 -0.90 2.02
C 0.44 2.46 1.31
C -0.45 -0.51 -0.43
C -0.00 -1.68 -2.93
H 1.58 4.09 0.61
H 0.29 4.52 1.74
C -1.43 -1.30 -1.02
C 1.05 3.77 1.51
C -0.08 1.38 1.14
C 0.76 -0.31 -1.10
H 1.92 -0.72 -2.86
H 1.76 3.74 2.33